Computed conformers (isolated molecules, atoms numbered as in the SMILES, hydrogens last, ±0.1 kcal/mol)

O=C(CC(F)F)OC(=O)CC(F)F:

| conformer | shape | ΔE (kcal/mol) |
| --- | --- | --- |
| 1 | O1-C2-C3-C4 -28°; C2-C3-C4-F5 -69°; O1-C2-O7-C8 -140°; C2-O7-C8-O9 8°; O7-C8-C10-C11 159° | 0.00 |
| 2 | O1-C2-C3-C4 28°; C2-C3-C4-F5 -175°; O1-C2-O7-C8 141°; C2-O7-C8-O9 -10°; O7-C8-C10-C11 159° | 0.27 |
| 3 | O1-C2-C3-C4 -126°; C2-C3-C4-F5 178°; O1-C2-O7-C8 -7°; C2-O7-C8-O9 146°; O7-C8-C10-C11 -149° | 0.63 |
| 4 | O1-C2-C3-C4 -10°; C2-C3-C4-F5 -72°; O1-C2-O7-C8 115°; C2-O7-C8-O9 -2°; O7-C8-C10-C11 -151° | 0.69 |
| 5 | O1-C2-C3-C4 -13°; C2-C3-C4-F5 -72°; O1-C2-O7-C8 13°; C2-O7-C8-O9 -132°; O7-C8-C10-C11 51° | 0.82 |

O=C1N[C@@H](C(F)(F)F)[C@@H]1O:

| conformer | shape | ΔE (kcal/mol) |
| --- | --- | --- |
| 1 | N3-C4-C5-F6 175°; C4-C9-O10-H14 -157° | 0.00 |
| 2 | N3-C4-C5-F6 174°; C4-C9-O10-H14 105° | 1.15 |

C[Si](C)(C)[C@@H]1O[C@H]1B(O)O:

| conformer | shape | ΔE (kcal/mol) |
| --- | --- | --- |
| 1 | C1-Si2-C5-O6 48°; O6-C7-B8-O9 -174°; C7-B8-O9-H22 -179°; C7-B8-O10-H23 -6°; hydrogen bond O10-H···O6 2.23 Å | 0.00 |
| 2 | C1-Si2-C5-O6 170°; O6-C7-B8-O9 -174°; C7-B8-O9-H22 1°; C7-B8-O10-H23 -5°; hydrogen bond O10-H···O6 2.23 Å | 2.42 |
| 3 | C1-Si2-C5-O6 169°; O6-C7-B8-O9 29°; C7-B8-O9-H22 -180°; C7-B8-O10-H23 -177° | 6.44 |

CC(=O)N/C=N/CCCO:

| conformer | shape | ΔE (kcal/mol) |
| --- | --- | --- |
| 1 | C1-C2-N4-C5 179°; C2-N4-C5-N6 -180°; C5-N6-C7-C8 -125°; N6-C7-C8-C9 -61°; C7-C8-C9-O10 69°; hydrogen bond O10-H···N6 2.01 Å | 0.00 |
| 2 | C1-C2-N4-C5 -179°; C2-N4-C5-N6 179°; C5-N6-C7-C8 117°; N6-C7-C8-C9 42°; C7-C8-C9-O10 46° | 1.65 |
| 3 | C1-C2-N4-C5 -1°; C2-N4-C5-N6 -180°; C5-N6-C7-C8 125°; N6-C7-C8-C9 60°; C7-C8-C9-O10 -70°; hydrogen bond O10-H···N6 2.02 Å | 1.83 |
| 4 | C1-C2-N4-C5 -179°; C2-N4-C5-N6 180°; C5-N6-C7-C8 171°; N6-C7-C8-C9 -55°; C7-C8-C9-O10 74°; hydrogen bond O10-H···N6 2.00 Å | 1.87 |
| 5 | C1-C2-N4-C5 178°; C2-N4-C5-N6 -180°; C5-N6-C7-C8 -126°; N6-C7-C8-C9 -64°; C7-C8-C9-O10 -65° | 2.45 |

Cc1ccc(C(=O)CC2CC2)cc1:

| conformer | shape | ΔE (kcal/mol) |
| --- | --- | --- |
| 1 | C4-C5-C6-O7 -3°; C5-C6-C8-C9 -176°; C6-C8-C9-C10 89° | 0.00 |
| 2 | C4-C5-C6-O7 4°; C5-C6-C8-C9 74°; C6-C8-C9-C10 76° | 0.05 |
| 3 | C4-C5-C6-O7 -176°; C5-C6-C8-C9 96°; C6-C8-C9-C10 -156° | 0.76 |
| 4 | C4-C5-C6-O7 -7°; C5-C6-C8-C9 93°; C6-C8-C9-C10 -27° | 1.02 |
| 5 | C4-C5-C6-O7 -8°; C5-C6-C8-C9 92°; C6-C8-C9-C10 45° | 1.04 |

CN(C)c1ccc2cc3nscc3cc2c1Nc1c[nH]cn1:

| conformer | shape | ΔE (kcal/mol) |
| --- | --- | --- |
| 1 | C1-N2-C4-C5 -27°; C15-C16-N17-C18 -74°; C16-N17-C18-C19 21° | 0.00 |
| 2 | C1-N2-C4-C5 120°; C15-C16-N17-C18 115°; C16-N17-C18-C19 21° | 2.83 |
| 3 | C1-N2-C4-C5 -119°; C15-C16-N17-C18 -120°; C16-N17-C18-C19 -16° | 2.85 |